## Bond lengths and angles, calculated (isolated molecules, atoms numbered as in the SMILES, hydrogens last)

### O=[N+]([O-])/C=C\C(F)(F)F

bond: length (Å)
- O1=N2: 1.218
- N2-O3: 1.224
- N2-C4: 1.457
- C4=C5: 1.327
- C5-C6: 1.507
- C6-F7: 1.340
- C6-F8: 1.329
- C6-F9: 1.328

angle: value (degrees)
- O1-N2-O3: 126.1
- O1-N2-C4: 118.8
- O3-N2-C4: 115.0
- N2-C4-C5: 125.1
- C4-C5-C6: 129.2
- C5-C6-F7: 108.0
- C5-C6-F8: 112.9
- C5-C6-F9: 112.5
- F7-C6-F8: 107.1
- F7-C6-F9: 107.2
- F8-C6-F9: 108.8

### COC(=O)N1C[C@H]1c1ccc(F)cc1

bond: length (Å)
- C1-O2: 1.431
- O2-C3: 1.339
- C3=O4: 1.204
- C3-N5: 1.392
- N5-C6: 1.447
- C6-C7: 1.498
- C7-C8: 1.485
- C8:C9: 1.393
- C9:C10: 1.390
- C10:C11: 1.382
- C11-F12: 1.343
- C11:C13: 1.383
- C13:C14: 1.389
- C7-N5: 1.457
- C14:C8: 1.394

angle: value (degrees)
- C1-O2-C3: 114.0
- O2-C3-O4: 124.8
- O2-C3-N5: 110.0
- O4-C3-N5: 125.1
- C3-N5-C6: 118.2
- C3-N5-C7: 119.3
- C6-N5-C7: 62.1
- N5-C6-C7: 59.3
- C6-C7-C8: 122.3
- C6-C7-N5: 58.6
- C8-C7-N5: 117.8
- C7-C8-C9: 119.6
- C7-C8-C14: 121.1
- C9-C8-C14: 119.3

### O=C[C@H]1CCC[C@H](O)O1

bond: length (Å)
- O1=C2: 1.205
- C2-C3: 1.510
- C3-C4: 1.518
- C4-C5: 1.524
- C5-C6: 1.524
- C6-C7: 1.516
- C7-O8: 1.406
- C7-O9: 1.413
- O9-C3: 1.424

angle: value (degrees)
- O1-C2-C3: 123.1
- C2-C3-C4: 112.8
- C2-C3-O9: 105.9
- C4-C3-O9: 111.9
- C3-C4-C5: 109.1
- C4-C5-C6: 109.5
- C5-C6-C7: 111.1
- C6-C7-O8: 107.7
- C6-C7-O9: 112.1
- O8-C7-O9: 111.2
- C7-O9-C3: 113.5

### O=C[C@H]1CCC[C@@H](O)O1

bond: length (Å)
- O1=C2: 1.205
- C2-C3: 1.511
- C3-C4: 1.521
- C4-C5: 1.524
- C5-C6: 1.526
- C6-C7: 1.510
- C7-O8: 1.386
- C7-O9: 1.420
- O9-C3: 1.416

angle: value (degrees)
- O1-C2-C3: 122.8
- C2-C3-C4: 112.3
- C2-C3-O9: 106.6
- C4-C3-O9: 111.4
- C3-C4-C5: 109.4
- C4-C5-C6: 110.2
- C5-C6-C7: 110.0
- C6-C7-O8: 109.0
- C6-C7-O9: 111.1
- O8-C7-O9: 107.7
- C7-O9-C3: 111.7